Isomers, calculated (isolated molecules, 298.15 K)

**C11H18N2O (±3 kJ/mol)**

| isomer | relative enthalpy (kJ/mol) |
| --- | --- |
| C1CC[C@H]2[C@@H](CC1)[C@H]2/N=N/C1COC1 | 309 |
| N#C[C@]12CCCN[C@@H]1CCC[C@@H](O)C2 | 0 |
| O=C[C@H]1C[C@]23CC[C@H]2NCC[C@@H]3CN1 | 107 |

**C3H7NO4Si (±1.7 kJ/mol)**

| isomer | relative enthalpy (kJ/mol) |
| --- | --- |
| O=C(O)[C@H](C[SiH3])[N+](=O)[O-] | 401 |
| O=C(O)C[SiH2]C[N+](=O)[O-] | 347 |
| NC(=O)[SiH2]OCC(=O)O | 0 |
| O=[N+]([O-])CO[SiH2][C@H]1CO1 | 474 |
| CC(=O)[SiH2]OC[N+](=O)[O-] | 370 |
| CC(=O)O[SiH2]C[N+](=O)[O-] | 260 |

**C8H16N2SSi (±2 kJ/mol)**

| isomer | relative enthalpy (kJ/mol) |
| --- | --- |
| CN(C)c1sncc1[Si](C)(C)C | 96 |
| Cn1ccnc1SC[Si](C)(C)C | 56 |
| CC(C)c1nsc([Si](C)(C)C)n1 | 0 |
| C[C@H](C[Si](C)(C)C)c1nncs1 | 88 |
| CC(C)(c1cnns1)[Si](C)(C)C | 115 |

**C10H20SSi (±2 kJ/mol)**

| isomer | relative enthalpy (kJ/mol) |
| --- | --- |
| C[Si](C)(C)[C@H]1C[C@@H]2CCS[C@@H]2C1 | 0 |
| CS[C@H]1CCC=C[C@@H]1[Si](C)(C)C | 59 |
| C[Si](C)(C)[C@H]1C[C@H](S)C[C@H]2C[C@H]21 | 91 |

**C10H17F3N2 (±1 kJ/mol)**

| isomer | relative enthalpy (kJ/mol) |
| --- | --- |
| CN[C@H]1CCC[C@H]2CCN[C@]21C(F)(F)F | 0 |
| CN[C@H]1CCC[C@H]2CCN[C@@]21C(F)(F)F | 24 |
| CN[C@H]1CCC[C@@H]2CCN[C@@]21C(F)(F)F | 6 |
| CN[C@H]1CCC[C@@H]2CCN[C@]21C(F)(F)F | 16 |

**C6H6BrClO (±1.7 kJ/mol)**

| isomer | relative enthalpy (kJ/mol) |
| --- | --- |
| C=C/C=C(\CCl)C(=O)Br | 28 |
| ClC[C@H](Br)c1ccco1 | 0 |